# Calculated conformers of O/N=C/[C@@H]1CCC[C@]23CCC[C@@H]2OCS[C@@H]3CC1 (isolated molecules, atoms numbered as in the SMILES, hydrogens last, from a machine-learned potential, ±0.1 kcal/mol)

{"conformer": "1", "shape": "H19-O1-N2-C3 -180°; N2-C3-C4-C5 -118°; C7 on C8 axial; C9 on C8 equatorial; C11 on C12 equatorial; C17 on C16 equatorial", "relative_energy_kcal_per_mol": 0.00}
{"conformer": "2", "shape": "H19-O1-N2-C3 180°; N2-C3-C4-C5 123°; C7 on C8 axial; C9 on C8 equatorial; C11 on C12 equatorial; C17 on C16 equatorial", "relative_energy_kcal_per_mol": 0.43}
{"conformer": "3", "shape": "H19-O1-N2-C3 -180°; N2-C3-C4-C5 7°; C7 on C8 axial; C9 on C8 equatorial; C11 on C12 equatorial; C17 on C16 equatorial", "relative_energy_kcal_per_mol": 0.58}
{"conformer": "4", "shape": "H19-O1-N2-C3 180°; N2-C3-C4-C5 -120°; C7 on C8 axial; C9 on C8 equatorial; C11 on C12 equatorial; C17 on C16 equatorial", "relative_energy_kcal_per_mol": 0.97}
{"conformer": "5", "shape": "H19-O1-N2-C3 180°; N2-C3-C4-C5 118°; C7 on C8 axial; C9 on C8 equatorial; C11 on C12 equatorial; C17 on C16 equatorial", "relative_energy_kcal_per_mol": 1.11}